Reaction enthalpies from bond strengths (computed, gas phase, 298.15 K, bond dissociation enthalpies in kJ/mol, from a machine-learned potential, ±2 kJ/mol)

COC(C#N)(CC#N)OC + hydrogen, [H][H] -> COC(CC#N)OC + hydrogen cyanide, C#N
Broken: C-C in COC(C#N)(CC#N)OC 459.5, H-H in hydrogen, [H][H] 435.4
Formed: C-H in COC(CC#N)OC 402.8, C-H in hydrogen cyanide, C#N 528.3
ΔH = 894.9 - 931.1 = -36.2 kJ/mol